## Computed conformers of NCc1ccc(O[C@H]2CCCCCNC2)c(NO)c1 (isolated molecules, atoms numbered as in the SMILES, hydrogens last, machine-learned potential, ±0.1 kcal/mol)

conformer: shape, energy above the lowest (kcal/mol)
1: H20-N1-C2-C3 64°; N1-C2-C3-C4 -135°; C5-C6-O7-C8 -74°; C6-O7-C8-C9 165°; C6-C16-N17-O18 -151°; hydrogen bond N17-H···N14 2.09 Å, 0.00
2: H20-N1-C2-C3 -58°; N1-C2-C3-C4 -86°; C5-C6-O7-C8 -66°; C6-O7-C8-C9 166°; C6-C16-N17-O18 -146°; hydrogen bond N17-H···N14 2.11 Å, 0.57
3: H20-N1-C2-C3 -59°; N1-C2-C3-C4 -97°; C5-C6-O7-C8 -100°; C6-O7-C8-C9 74°; C6-C16-N17-O18 154°, 1.99
4: H20-N1-C2-C3 -58°; N1-C2-C3-C4 -95°; C5-C6-O7-C8 65°; C6-O7-C8-C9 75°; C6-C16-N17-O18 -153°, 3.35
5: H20-N1-C2-C3 -59°; N1-C2-C3-C4 -93°; C5-C6-O7-C8 2°; C6-O7-C8-C9 154°; C6-C16-N17-O18 -153°, 3.55